# Tautomeric equilibria, computed (gas phase, 298.15 K, from a machine-learned potential, ±2 kJ/mol)

tautomer A: tautomer B; ΔH (A to B) (kJ/mol); ΔG (A to B) (kJ/mol)
CCC=C(N)c1ccccc1: CCCC(=N)c1ccccc1; -9; -7